Bond dissociation enthalpy by substituent (calculated, gas phase, 298.15 K, from a machine-learned potential, ±2 kJ/mol)

| substituent | molecule | product | bond dissociation enthalpy (kJ/mol) |
| --- | --- | --- | --- |
| vinyl | C=CC(O)CC(=O)C[Si](C)(C)C | C=C[CH]CC(=O)C[Si](C)(C)C + [OH] | 350 |
| formyl | C[Si](C)(C)CC(=O)CC(O)C=O | C[Si](C)(C)CC(=O)C[CH]C=O + [OH] | 374 |
| H | C[Si](C)(C)CC(=O)CCO | [CH2]CC(=O)C[Si](C)(C)C + [OH] | 404 |
| trifluoromethyl | C[Si](C)(C)CC(=O)CC(O)C(F)(F)F | C[Si](C)(C)CC(=O)C[CH]C(F)(F)F + [OH] | 405 |
| chloromethyl | C[Si](C)(C)CC(=O)CC(O)CCl | C[Si](C)(C)CC(=O)C[CH]CCl + [OH] | 406 |
| benzyl | C[Si](C)(C)CC(=O)CC(O)Cc1ccccc1 | C[Si](C)(C)CC(=O)C[CH]Cc1ccccc1 + [OH] | 407 |
| hydroxymethyl | C[Si](C)(C)CC(=O)CC(O)CO | C[Si](C)(C)CC(=O)C[CH]CO + [OH] | 417 |

| substituent | molecule | product | bond dissociation enthalpy (kJ/mol) |
| --- | --- | --- | --- |
| 4-aminophenyl | CN(Cc1ccc(N)cc1)C(=O)CN | CN([C]=O)Cc1ccc(N)cc1 + [CH2]N | 329 |
| cyclopropyl | CN(CC1CC1)C(=O)CN | CN([C]=O)CC1CC1 + [CH2]N | 329 |
| methylthio | CSCN(C)C(=O)CN | CSCN(C)[C]=O + [CH2]N | 329 |
| aminomethyl | CN(CCN)C(=O)CN | CN([C]=O)CCN + [CH2]N | 330 |
| fluoro | CN(CF)C(=O)CN | CN([C]=O)CF + [CH2]N | 332 |
| trifluoromethyl | CN(CC(F)(F)F)C(=O)CN | CN([C]=O)CC(F)(F)F + [CH2]N | 334 |
| mercapto | CN(CS)C(=O)CN | CN([C]=O)CS + [CH2]N | 335 |
| cyano | CN(CC#N)C(=O)CN | CN([C]=O)CC#N + [CH2]N | 335 |
| methoxycarbonyl | COC(=O)CN(C)C(=O)CN | COC(=O)CN(C)[C]=O + [CH2]N | 336 |
| carboxy | CN(CC(=O)O)C(=O)CN | CN([C]=O)CC(=O)O + [CH2]N | 336 |
| bromo | CN(CBr)C(=O)CN | CN([C]=O)CBr + [CH2]N | 337 |
| carbamoyl | CN(CC(N)=O)C(=O)CN | CN([C]=O)CC(N)=O + [CH2]N | 338 |